## Torsional energies (computed, isolated molecules, the rest relaxed at each angle, atoms numbered as in the SMILES, hydrogens last, machine-learned potential, ±0.1 kcal/mol)

### CC#CCS(=O)(=O)O

C3-C4-S5-O6 angle (degrees)  relative energy (kcal/mol)
0                            4.6
30                           2.3
60                           1.4
90                           2.5
120                          3.9
150                          0.9
180                          0.1
210                          0.9
240                          3.9
270                          2.5
300                          1.4
330                          2.3

### C[Si](C)(C)[C@@H]1C=CC=CC1=O

C1-Si2-C5-C6 angle (degrees)  relative energy (kcal/mol)
0                             2.7
30                            1.5
60                            0.2
90                            0.7
120                           2.7
150                           1.6
180                           0.2
210                           0.7
240                           2.7
270                           1.6
300                           0.2
330                           0.7

### FC(F)(F)c1ccc(-n2cccc2)cc1

C7-C8-N9-C10 angle (degrees)  relative energy (kcal/mol)
0                             0.9
30                            0.0
60                            1.1
90                            2.7
120                           1.1
150                           0.0
180                           0.9
210                           0.0
240                           1.1
270                           2.7
300                           1.1
330                           0.0

### O/C=C/C=N/F

C2-C3-C4-N5 angle (degrees)  relative energy (kcal/mol)
0                            3.2
30                           3.0
60                           4.5
90                           7.0
120                          5.9
150                          1.8
180                          0.0
210                          1.8
240                          5.9
270                          7.0
300                          4.5
330                          3.0

### C1=C(c2cccs2)[C@@H](c2cccs2)CC1

C1-C2-C3-C4 angle (degrees)  relative energy (kcal/mol)
0                            1.3
30                           1.1
60                           2.2
90                           3.3
120                          2.2
150                          0.9
180                          0.2
210                          0.3
240                          2.4
270                          3.3
300                          2.2
330                          1.2